Heats of reaction, computed (isolated molecules, 298.15 K, machine-learned potential, ±2 kJ/mol)

reaction	type	heat of reaction (kJ/mol)
CC(C)C(C)F + ClCl -> CC(F)C(C)(C)Cl + Cl	chlorination of a saturated carbon	-135.2